Effects of one substituent (computed, isolated molecules, 298.15 K, machine-learned potential, ±2 kJ/mol)

**Bond dissociation enthalpy**

substituent	molecule	product	bond dissociation enthalpy (kJ/mol)
isopropenyl	C=C(C)CC(Br)Oc1ccccc1	[CH2]C(=C)C + Br[CH]Oc1ccccc1	320
acetyl	CC(=O)CC(Br)Oc1ccccc1	[CH2]C(C)=O + Br[CH]Oc1ccccc1	350
methoxy	COCC(Br)Oc1ccccc1	[CH2]OC + Br[CH]Oc1ccccc1	358
methyl	CCC(Br)Oc1ccccc1	[CH2]C + Br[CH]Oc1ccccc1	376
H	CC(Br)Oc1ccccc1	[CH3] + Br[CH]Oc1ccccc1	378
cyanomethyl	N#CCCC(Br)Oc1ccccc1	[CH2]CC#N + Br[CH]Oc1ccccc1	381
methoxymethyl	COCCC(Br)Oc1ccccc1	[CH2]COC + Br[CH]Oc1ccccc1	383

substituent	molecule	product	bond dissociation enthalpy (kJ/mol)
H	COC(=N)CCl	COC(=[N])CCl + [H]	422
fluoro	N=C(CCl)OCF	[N]=C(CCl)OCF + [H]	424
trifluoromethoxy	N=C(CCl)OCOC(F)(F)F	[N]=C(CCl)OCOC(F)(F)F + [H]	426
amino	N=C(CCl)OCN	[N]=C(CCl)OCN + [H]	426
methylsulfonyl	CS(=O)(=O)COC(=N)CCl	CS(=O)(=O)COC(=[N])CCl + [H]	429
carboxy	N=C(CCl)OCC(=O)O	[N]=C(CCl)OCC(=O)O + [H]	433

**Proton affinity**

substituent	molecule	product	proton affinity (kJ/mol)
bromo	CSCOC(=O)CBr	CSC[OH+]C(=O)CBr	756
H	CSCOC(C)=O	CSC[OH+]C(C)=O	760
azido	CSCOC(=O)CN=[N+]=[N-]	CSC[OH+]C(=O)CN=[N+]=[N-]	764
vinyl	C=CCC(=O)OCSC	C=CCC(=O)[OH+]CSC	764
methyl	CCC(=O)OCSC	CCC(=O)[OH+]CSC	768
hydroxy	CSCOC(=O)CO	CSC[OH+]C(=O)CO	769
ethyl	CCCC(=O)OCSC	CCCC(=O)[OH+]CSC	771
mercapto	CSCOC(=O)CS	CSC[OH+]C(=O)CS	772
isopropyl	CSCOC(=O)CC(C)C	CSC[OH+]C(=O)CC(C)C	778
tert-butyl	CSCOC(=O)CC(C)(C)C	CSC[OH+]C(=O)CC(C)(C)C	780
methylthio	CSCOC(=O)CSC	CSC[OH+]C(=O)CSC	784
cyclopropyl	CSCOC(=O)CC1CC1	CSC[OH+]C(=O)CC1CC1	787
phenyl	CSCOC(=O)Cc1ccccc1	CSC[OH+]C(=O)Cc1ccccc1	790
methoxy	COCC(=O)OCSC	COCC(=O)[OH+]CSC	794
benzyl	CSCOC(=O)CCc1ccccc1	CSC[OH+]C(=O)CCc1ccccc1	795
hydroxymethyl	CSCOC(=O)CCO	CSC[OH+]C(=O)CCO	814